# Computed bonds broken and formed (gas phase, 298.15 K, bond dissociation enthalpies in kJ/mol, ±3 kJ/mol)

C=C(C)c1cccnc1S(C)(=O)=O + O → CS(=O)(=O)O + C=C(C)c1cccnc1: ΔH -18.6 kJ/mol
  broken: S-C in C=C(C)c1cccnc1S(C)(=O)=O 305.0, O-H in O 496.4
  formed: S-O in CS(=O)(=O)O 378.3, C-H in C=C(C)c1cccnc1 441.7

CS(=O)(=O)c1cccc(C(=O)CN)c1 + CCl → Cc1cccc(S(C)(=O)=O)c1 + NCC(=O)Cl: ΔH -31.6 kJ/mol
  broken: C-C in CS(=O)(=O)c1cccc(C(=O)CN)c1 407.3, C-Cl in CCl 349.7
  formed: C-C in Cc1cccc(S(C)(=O)=O)c1 435.3, C-Cl in NCC(=O)Cl 353.3